# Calculated isomers (gas phase, 298.15 K)

## C13H11FN2 (±3 kJ/mol)

{"isomer": "C=C(C)c1nccc(-c2ccc(F)cc2)n1", "relative_enthalpy_kj_per_mol": 0}
{"isomer": "C=CCc1nccc(-c2ccc(F)cc2)n1", "relative_enthalpy_kj_per_mol": 21}
{"isomer": "Fc1ccc(-c2nccc(C3CC3)n2)cc1", "relative_enthalpy_kj_per_mol": 27}
{"isomer": "Fc1ccc(-c2ccnc(C3CC3)n2)cc1", "relative_enthalpy_kj_per_mol": 34}
{"isomer": "Fc1ccc(C/N=C/c2ccncc2)cc1", "relative_enthalpy_kj_per_mol": 40}
{"isomer": "Fc1ccc([C@@H]2CN2c2ccncc2)cc1", "relative_enthalpy_kj_per_mol": 95}

## C8H18N2O2S (±1 kJ/mol)

{"isomer": "CS(=O)(=O)[C@@H]1CC[C@@H](CN)C[C@H]1N", "relative_enthalpy_kj_per_mol": 0}
{"isomer": "CS(=O)(=O)[C@@H]1CC[C@@H](CN)C[C@@H]1N", "relative_enthalpy_kj_per_mol": 2}
{"isomer": "CS(=O)(=O)[C@@H]1CC[C@H](CN)C[C@@H]1N", "relative_enthalpy_kj_per_mol": 10}
{"isomer": "CS(=O)(=O)[C@@H]1CC[C@H](CN)C[C@H]1N", "relative_enthalpy_kj_per_mol": 12}

## C11H10N2O3 (±3 kJ/mol)

{"isomer": "COC(=O)Cc1ncc2c(O)cccc2n1", "relative_enthalpy_kj_per_mol": 0}
{"isomer": "O=C(O)c1ccc2ccnnc2c1CCO", "relative_enthalpy_kj_per_mol": 78}
{"isomer": "O=[N+]([O-])CCOc1ccc2cccnc2c1", "relative_enthalpy_kj_per_mol": 310}
{"isomer": "C#C[C@@H]1COC[C@H]1OC(=O)c1ccnnc1", "relative_enthalpy_kj_per_mol": 351}

## C12H14N4 (±3 kJ/mol)

{"isomer": "CN(C)c1nccc(-c2ccc(N)cc2)n1", "relative_enthalpy_kj_per_mol": 0}
{"isomer": "c1cc2c(cn1)CCC[C@@H]2Cn1cncn1", "relative_enthalpy_kj_per_mol": 39}
{"isomer": "c1ccc2c(c1)NC[C@@H]2NCn1cccn1", "relative_enthalpy_kj_per_mol": 104}
{"isomer": "Cc1ncc(Cc2cccc(NN)c2)cn1", "relative_enthalpy_kj_per_mol": 107}
{"isomer": "Cc1ccccc1[C@@H](N)Cc1ccnnn1", "relative_enthalpy_kj_per_mol": 196}

## C6H5ClO2 (±0.8 kJ/mol)

{"isomer": "C#C[C@@H]1C[C@@H](Cl)C(=O)O1", "relative_enthalpy_kj_per_mol": 0}
{"isomer": "C#C[C@@H]1C[C@H](Cl)C(=O)O1", "relative_enthalpy_kj_per_mol": 4}

## C5H10BBrO3 (±1.9 kJ/mol)

{"isomer": "CC(=O)[C@@H](Br)CCB(O)O", "relative_enthalpy_kj_per_mol": 0}
{"isomer": "OB(O)CC[C@@H](Br)[C@@H]1CO1", "relative_enthalpy_kj_per_mol": 103}

## C5H7NO2S (±1.7 kJ/mol)

{"isomer": "C[S@@](=O)[C@@H]1O[C@H]1CC#N", "relative_enthalpy_kj_per_mol": 0}
{"isomer": "C#CN1C[C@@H]1S(C)(=O)=O", "relative_enthalpy_kj_per_mol": 132}

## C11H14N2O2 (±3 kJ/mol)

{"isomer": "CC(=O)[C@@H](CN)NC(=O)c1ccccc1", "relative_enthalpy_kj_per_mol": 0}
{"isomer": "NCC(=O)CCC(=O)c1ccc(N)cc1", "relative_enthalpy_kj_per_mol": 32}
{"isomer": "Nc1ccc(N(C(=O)O)C2CCC2)cc1", "relative_enthalpy_kj_per_mol": 42}
{"isomer": "Nc1ccc([C@@H]2NC(=O)[C@H]2CCO)cc1", "relative_enthalpy_kj_per_mol": 59}
{"isomer": "O=C(O)[C@@H](NC1CCC1)c1ccncc1", "relative_enthalpy_kj_per_mol": 112}